Calculated forces (±0.009 eV/Å), one bond to hydrogen stretched or pressed. Atoms in the order of the SMILES, hydrogens last

molecule,bond,relaxed length (Å),length (Å),"force on H, away from its neighbour (eV/Å)",energy above the relaxed shape (eV)
FC(F)(F)CC[C@H]1CO1,C5–H11,1.089,1.002,3.750,0.150